## Reaction enthalpies from bond strengths, computed (gas phase, 298.15 K, bond dissociation enthalpies in kJ/mol, ±2 kJ/mol)

CC(=[N+]=[N-])C(C)(C)C + hydrogen bromide (Br) -> CC(=[N+]=[N-])C(C)(C)Br + methane (C): ΔH -11.3 kJ/mol
  broken: C-C in CC(=[N+]=[N-])C(C)(C)C 252.1, Br-H in hydrogen bromide (Br) 364.7
  formed: C-Br in CC(=[N+]=[N-])C(C)(C)Br 190.1, C-H in methane (C) 438.0